Relaxed molecules, calculated positions (Å). Atoms in the order of the SMILES, hydrogens last

CC(=O)NC(=O)CCC(=O)Cl

Bonds of each atom but hydrogen, with their lengths:
C1: C2 1.508, H12 1.084, H13 1.090, H14 1.089
C2: C1 1.508, O3 1.208, N4 1.388
O3: C2 1.208
N4: C2 1.388, C5 1.393, H15 1.009
C5: N4 1.393, O6 1.211, C7 1.506
O6: C5 1.211
C7: C5 1.506, C8 1.515, H16 1.088, H17 1.090
C8: C7 1.515, C9 1.503, H18 1.091, H19 1.087
C9: C8 1.503, O10 1.184, Cl11 1.783
O10: C9 1.184
Cl11: C9 1.783

Angles: C1–C2–O3 124°, C1–C2–N4 113°, O3–C2–N4 123°, C2–N4–C5 130°, N4–C5–O6 118°, N4–C5–C7 119°, O6–C5–C7 123°, C5–C7–C8 110°, C7–C8–C9 112°, C8–C9–O10 127°, C8–C9–Cl11 112°, O10–C9–Cl11 121°

atom  x (Å)   y (Å)   z (Å)
C1    2.551   2.354   0.081
C2    1.387   1.473   0.459
O3    1.082   1.224   1.601
N4    0.698   0.980   -0.641
C5    -0.393  0.115   -0.692
O6    -0.879  -0.139  -1.772
C7    -0.917  -0.462  0.597
C8    -1.992  -1.493  0.318
C9    -1.423  -2.726  -0.326
O10   -0.279  -2.984  -0.492
Cl11  -2.696  -3.875  -0.816
H12   3.017   2.724   0.987
H13   3.278   1.787   -0.500
H14   2.212   3.192   -0.527
H15   0.998   1.278   -1.557
H16   -0.090  -0.883  1.165
H17   -1.308  0.353   1.206
H18   -2.474  -1.812  1.243
H19   -2.771  -1.105  -0.334

N#Cc1ccc(CC=C=CC(=O)O)cc1

Bonds of each atom but hydrogen, with their lengths:
N1: C2 1.158
C2: N1 1.158, C3 1.434
C3: C2 1.434, C4 1.397, C15 1.395
C4: C3 1.397, C5 1.385, H16 1.080
C5: C4 1.385, C6 1.397, H17 1.082
C6: C5 1.397, C7 1.502, C14 1.393
C7: C6 1.502, C8 1.512, H18 1.093, H19 1.092
C8: C7 1.512, C9 1.302, H20 1.084
C9: C8 1.302, C10 1.312
C10: C9 1.312, C11 1.479, H21 1.081
C11: C10 1.479, O12 1.203, O13 1.348
O12: C11 1.203
O13: C11 1.348, H22 0.965
C14: C6 1.393, C15 1.389, H23 1.082
C15: C3 1.395, C14 1.389, H24 1.080

Angles: N1–C2–C3 180°, C2–C3–C4 120°, C2–C3–C15 120°, C4–C3–C15 120°, C3–C4–C5 120°, C4–C5–C6 121°, C5–C6–C7 120°, C5–C6–C14 119°, C7–C6–C14 121°, C6–C7–C8 113°, C7–C8–C9 124°, C8–C9–C10 176°, C9–C10–C11 120°, C10–C11–O12 126°, C10–C11–O13 111°, O12–C11–O13 123°, C6–C14–C15 121°, C3–C15–C14 120°

atom  x (Å)   y (Å)   z (Å)
N1    -1.026  4.843   0.781
C2    -0.530  3.835   0.500
C3    0.087   2.588   0.154
C4    0.275   1.607   1.131
C5    0.870   0.404   0.790
C6    1.287   0.160   -0.521
C7    1.899   -1.164  -0.879
C8    0.916   -2.310  -0.799
C9    -0.352  -2.155  -0.546
C10   -1.607  -1.960  -0.218
C11   -1.994  -1.888  1.208
O12   -1.251  -1.960  2.152
O13   -3.324  -1.707  1.332
C14   1.092   1.145   -1.487
C15   0.497   2.356   -1.159
H16   -0.049  1.791   2.145
H17   0.990   -0.365  1.542
H18   2.726   -1.388  -0.201
H19   2.323   -1.124  -1.885
H20   1.301   -3.314  -0.939
H21   -2.378  -1.818  -0.962
H22   -3.501  -1.656  2.279
H23   1.406   0.963   -2.506
H24   0.346   3.118   -1.909